Distorted molecules: computed positions (Å) and forces (kJ/mol/Å, ±0.9); atoms in the order of the SMILES, hydrogens last

**OB(O)[C@@H]1CCC=C[C@@H]1Cl**

Energy above the relaxed shape: 246.2 kJ/mol

atom x y z Fx Fy Fz
O1 -2.105 -0.687 -1.986 -330.6 -198.8 -184.2
B2 -1.490 -1.211 -1.004 441.5 -245.5 372.0
O3 -1.771 -2.512 -0.511 -74.4 150.8 -92.9
C4 -0.059 -0.557 -0.274 -487.7 269.3 -226.5
C5 -0.489 -0.072 1.091 -219.3 -17.2 -45.4
C6 0.700 0.248 1.781 316.4 183.7 553.9
C7 1.647 1.131 1.123 30.1 -25.3 -647.9
C8 1.689 1.304 -0.284 -443.3 -265.4 507.5
C9 0.577 0.715 -1.053 57.1 -402.8 -174.4
Cl10 -0.595 1.934 -1.633 -36.4 31.3 21.2
H11 -1.872 0.159 -2.193 95.8 339.5 -88.3
H12 -2.598 -2.826 -0.924 60.8 6.9 32.0
H13 0.569 -1.355 -0.153 209.4 -167.6 -5.7
H14 -1.052 -0.816 1.683 -1.6 30.2 -55.7
H15 -1.069 0.862 1.012 -26.9 -45.2 -17.9
H16 0.573 0.916 2.775 -42.9 -173.7 -144.6
H17 1.264 -0.656 2.144 -43.9 61.6 -27.1
H18 2.551 1.385 1.506 206.7 92.3 207.4
H19 2.242 1.830 -0.898 348.3 285.2 -186.7
H20 0.981 0.274 -2.081 -59.0 90.9 203.4

**CN(C)CC(=O)OC(=O)Cc1ccc(N)cc1**

Energy above the relaxed shape: 133.6 kJ/mol

atom x y z Fx Fy Fz
C1 0.883 -2.052 -1.434 2.9 -1.2 0.1
N2 1.135 -1.290 -0.227 -0.3 3.2 -0.2
C3 1.774 -0.020 -0.527 0.1 -4.1 -0.8
C4 1.909 -2.047 0.729 -1.5 -1.3 -1.7
C5 1.805 -1.466 2.123 0.1 1.1 3.1
O6 2.687 -1.447 2.923 0.1 -0.2 -0.7
O7 0.606 -0.840 2.428 -2.3 -2.3 -2.5
C8 -0.569 -1.403 1.996 7.8 3.6 0.6
O9 -0.693 -2.574 1.778 -1.9 -0.5 0.0
C10 -1.664 -0.371 1.948 15.2 35.2 4.9
C11 -1.486 0.592 0.801 -209.0 -381.1 -177.1
C12 -1.902 0.243 -0.482 -43.6 -80.7 -46.2
C13 -1.730 1.108 -1.552 -4.2 -6.0 -2.9
C14 -1.133 2.358 -1.364 7.5 51.1 -86.1
N15 -0.901 3.203 -2.450 -7.9 -5.1 -3.5
C16 -0.716 2.712 -0.081 1.6 198.4 -428.4
C17 -0.960 1.779 0.787 345.9 298.1 1028.4
H18 1.807 -2.322 -1.966 -0.9 0.3 0.6
H19 0.345 -2.965 -1.181 -0.7 -0.1 0.1
H20 0.264 -1.457 -2.104 -1.1 0.3 -0.9
H21 1.916 0.547 0.392 0.6 1.7 1.6
H22 1.130 0.561 -1.184 -0.7 0.4 -1.1
H23 2.753 -0.154 -1.011 -0.9 0.7 0.6
H24 2.981 -2.091 0.494 0.5 -0.3 0.0
H25 1.526 -3.066 0.778 0.7 0.6 0.2
H26 -1.656 0.170 2.894 2.2 3.5 0.6
H27 -2.604 -0.909 1.859 -0.3 3.5 -5.9
H28 -2.362 -0.722 -0.648 -4.5 -4.4 -12.9
H29 -2.060 0.817 -2.541 0.5 0.3 0.3
H30 -0.820 4.177 -2.208 0.3 -2.3 -0.2
H31 -1.535 3.073 -3.220 1.2 0.6 -4.1
H32 -0.249 3.675 0.083 -3.6 -22.8 32.7
H33 -0.555 2.129 1.970 -103.9 -90.1 -298.9